Computed bonds broken and formed (isolated molecules, 298.15 K, bond dissociation enthalpies in kcal/mol, machine-learned potential, ±0.5 kcal/mol)

C=C(C)c1ccon1 + hydrogen peroxide, OO -> C=C(O)c1ccon1 + methanol, CO; broken C-C in C=C(C)c1ccon1 99.8, O-O in hydrogen peroxide, OO 50.1; formed C-O in C=C(O)c1ccon1 109.1, C-O in methanol, CO 91.8; ΔH 149.9 - 200.9 = -51.0 kcal/mol